Geometry (computed, isolated molecules, Å, at the energy minimum)

31
C11H18OS
C 0.296 -2.766 -0.277
H -3.090 1.489 -0.663
C -0.353 0.833 -1.683
C 1.287 -0.008 0.003
H 0.906 2.487 0.296
H 2.024 0.728 -0.351
H 2.563 -0.843 1.494
H 0.984 -3.123 -1.051
H 0.401 -2.031 1.741
H -0.370 -3.595 -0.035
H -0.499 3.607 1.782
C 1.091 -2.343 0.953
C -0.694 2.537 1.753
C -0.929 1.735 -0.583
O 0.507 0.613 1.022
C -0.509 -1.587 -0.809
H -1.085 2.735 -0.997
H 2.765 -1.525 -0.116
C -2.261 1.290 0.013
H -1.088 -1.875 -1.690
H -0.363 2.087 2.685
H 1.058 -0.746 -1.974
H 1.669 -3.181 1.345
H -2.263 0.237 0.271
C 2.022 -1.187 0.612
C 0.394 -0.407 -1.171
H -1.222 -1.292 -0.040
C 0.038 1.881 0.590
H 0.353 1.433 -2.262
S -2.486 2.284 1.513
H -1.146 0.535 -2.373

Structure: C1CC[C@@H]2O[C@@H]3CSC[C@@H]3C[C@@H]2C1

31
C11H18OS
H 1.179 -0.069 1.226
H -1.338 0.511 -0.352
H -0.313 -2.123 0.781
H -1.244 -1.845 -2.961
S 0.867 -1.028 -3.762
C 0.133 -1.715 -1.279
C 0.612 0.499 0.469
H 0.087 2.518 0.061
H 2.803 -0.151 -2.591
H 1.626 2.333 0.893
H -2.126 2.143 1.434
H 0.349 -2.777 -1.429
H -1.743 -1.919 -0.215
O 1.274 0.368 -0.781
H -0.143 3.222 2.436
C -1.523 1.581 2.152
C -0.490 -1.171 -2.561
C -0.798 -0.073 0.401
H -0.970 -0.471 2.504
H 2.089 -1.472 -0.363
H -2.513 -0.291 1.686
H 2.767 -1.927 -2.579
C 2.167 -1.025 -2.479
C -1.499 0.111 1.742
C 0.602 1.963 0.850
C -0.737 -1.532 -0.037
H -2.001 1.694 3.126
C -0.112 2.162 2.185
H -0.936 -0.192 -2.400
H 0.460 1.667 2.976
C 1.470 -0.991 -1.132

Structure: C1CC[C@@H]2O[C@@H]3CSC[C@@H]3C[C@H]2C1